Geometry, computed (gas phase, Å, at the energy minimum)

**O=CC[C@@H](CCO)C(=O)O, C6H10O4**

Rotational constants (GHz): 1.500, 1.159, 0.711

20
O=CC[C@@H](CCO)C(=O)O C6H10O4
O 1.942 -0.148 1.784
C 2.461 0.156 0.734
C 1.755 0.166 -0.589
C 0.293 -0.227 -0.485
C -0.547 0.836 0.259
C -1.445 0.241 1.319
O -2.370 -0.638 0.666
C -0.263 -0.526 -1.872
O 0.387 -0.429 -2.880
O -1.541 -0.916 -1.913
H 3.526 0.444 0.705
H 1.869 1.159 -1.034
H 2.294 -0.504 -1.263
H 0.231 -1.160 0.083
H -1.150 1.410 -0.447
H 0.120 1.539 0.756
H -0.839 -0.314 2.036
H -1.993 1.026 1.842
H -2.810 -1.187 1.315
H -1.920 -0.930 -1.014

**O=CC[C@@H](S)C(=O)O, C4H6O3S**

Rotational constants (GHz): 2.181, 1.419, 1.052

14
O=CC[C@@H](S)C(=O)O C4H6O3S
O 0.349 -0.838 2.109
C -0.587 -0.109 1.889
C -1.066 0.230 0.504
C -0.223 -0.429 -0.569
S -0.892 -0.161 -2.238
C 1.195 0.089 -0.533
O 1.491 1.217 -0.235
O 2.083 -0.839 -0.911
H -1.151 0.351 2.718
H -2.111 -0.075 0.411
H -1.043 1.316 0.394
H -0.203 -1.509 -0.444
H -0.791 1.173 -2.204
H 2.950 -0.415 -0.892

**C#C[C@@H](C=O)CC(=C)C, C8H10O**

Rotational constants (GHz): 2.428, 1.078, 0.907

19
C#C[C@@H](C=O)CC(=C)C C8H10O
C 1.111 1.224 -3.264
C 0.541 0.965 -2.234
C -0.148 0.588 -1.003
C -1.162 -0.500 -1.311
O -2.329 -0.424 -1.024
C 0.856 0.064 0.048
C 0.184 -0.430 1.300
C 0.359 -1.684 1.720
C -0.688 0.546 2.031
H 1.610 1.470 -4.168
H -0.699 1.442 -0.608
H -0.747 -1.393 -1.811
H 1.539 0.883 0.281
H 1.449 -0.735 -0.400
H 0.982 -2.378 1.172
H -0.114 -2.044 2.623
H -0.150 1.475 2.229
H -1.569 0.798 1.439
H -1.026 0.133 2.979

**C#C[C@@H](C=O)CC(C)(C)C, C9H14O**

Rotational constants (GHz): 1.674, 0.949, 0.715

24
C#C[C@@H](C=O)CC(C)(C)C C9H14O
C -1.306 -2.035 -2.361
C -1.354 -1.340 -1.377
C -1.469 -0.557 -0.146
C -2.651 -1.119 0.645
O -2.653 -1.280 1.837
C -0.190 -0.496 0.692
C 0.855 0.549 0.274
C 2.048 0.391 1.215
C 1.326 0.341 -1.163
C 0.294 1.961 0.428
H -1.244 -2.632 -3.236
H -1.785 0.456 -0.422
H -3.535 -1.364 0.032
H -0.490 -0.296 1.721
H 0.268 -1.488 0.687
H 2.822 1.124 0.981
H 1.748 0.536 2.254
H 2.485 -0.604 1.125
H 2.123 1.047 -1.400
H 0.520 0.493 -1.880
H 1.712 -0.669 -1.306
H 1.067 2.698 0.206
H -0.055 2.135 1.447
H -0.536 2.150 -0.254

**C#C[C@@H](C=O)CCF, C6H7FO**

Rotational constants (GHz): 2.394, 1.533, 1.054

15
C#C[C@@H](C=O)CCF C6H7FO
C 2.315 0.378 1.131
C 1.313 0.485 0.470
C 0.121 0.588 -0.372
C 0.558 0.894 -1.797
O 0.156 0.294 -2.760
C -0.768 -0.651 -0.302
C -1.327 -0.876 1.079
F -2.113 0.214 1.442
H 3.191 0.289 1.723
H -0.453 1.459 -0.036
H 1.280 1.721 -1.894
H -1.582 -0.538 -1.015
H -0.193 -1.529 -0.601
H -0.537 -0.968 1.824
H -1.961 -1.760 1.107